Conformers (calculated, gas phase, atoms numbered as in the SMILES, hydrogens last, ±0.004 eV)

CC[C@@H]1[C@H](/C(=N/O)OCCB(O)O)[C@@H](Br)C[C@@H]1C(N)=O

conformer: shape | relative energy (eV)
1: C1-C2-C3-C4 -164°; C3-C4-C5-N6 99°; C5-N6-O7-H28 178°; C4-C5-O8-C9 -168°; C5-O8-C9-C10 -102°; hydrogen bond O12-H···O20 2.11 Å; hydrogen bond O13-H···O20 2.20 Å | 0.000
2: C1-C2-C3-C4 -163°; C3-C4-C5-N6 110°; C5-N6-O7-H28 -179°; C4-C5-O8-C9 143°; C5-O8-C9-C10 -156° | 0.180
3: C1-C2-C3-C4 66°; C3-C4-C5-N6 -114°; C5-N6-O7-H28 178°; C4-C5-O8-C9 29°; C5-O8-C9-C10 108° | 0.193
4: C1-C2-C3-C4 57°; C3-C4-C5-N6 -118°; C5-N6-O7-H28 177°; C4-C5-O8-C9 -144°; C5-O8-C9-C10 151° | 0.242

CC[C@@H]1[C@H](/C(=N\O)OCCB(O)O)[C@@H](Br)C[C@@H]1C(N)=O

1: C1-C2-C3-C4 -54°; C3-C4-C5-N6 141°; C5-N6-O7-H28 -179°; C4-C5-O8-C9 178°; C5-O8-C9-C10 83°; hydrogen bond O13-H···O20 1.87 Å | 0.000
2: C1-C2-C3-C4 -175°; C3-C4-C5-N6 93°; C5-N6-O7-H28 176°; C4-C5-O8-C9 178°; C5-O8-C9-C10 -180° | 0.082
3: C1-C2-C3-C4 -157°; C3-C4-C5-N6 76°; C5-N6-O7-H28 176°; C4-C5-O8-C9 176°; C5-O8-C9-C10 -176° | 0.104
4: C1-C2-C3-C4 -176°; C3-C4-C5-N6 82°; C5-N6-O7-H28 162°; C4-C5-O8-C9 -170°; C5-O8-C9-C10 77° | 0.141
5: C1-C2-C3-C4 -166°; C3-C4-C5-N6 76°; C5-N6-O7-H28 177°; C4-C5-O8-C9 179°; C5-O8-C9-C10 178° | 0.201